Conformers of C[C@H]1CC[C@@H](S[C@H]2[C@H](F)[C@@H]3CCN[C@H]3[C@]2(Cl)C(N)=O)C1, calculated (gas phase, atoms numbered as in the SMILES, hydrogens last, from a machine-learned potential, ±0.4 kJ/mol)

conformer: shape | relative energy (kJ/mol)
1: C4-C5-S6-C7 -70°; C5-S6-C7-C8 170°; C14-C15-C17-N18 37°; C15-C17-N18-H39 -2°; hydrogen bond N18-H···N13 2.24 Å | 0.00
2: C4-C5-S6-C7 -70°; C5-S6-C7-C8 168°; C14-C15-C17-N18 36°; C15-C17-N18-H39 -1°; hydrogen bond N18-H···N13 2.24 Å | 1.99
3: C4-C5-S6-C7 67°; C5-S6-C7-C8 92°; C14-C15-C17-N18 44°; C15-C17-N18-H39 -7°; hydrogen bond N18-H···N13 2.29 Å | 4.74
4: C4-C5-S6-C7 -70°; C5-S6-C7-C8 84°; C14-C15-C17-N18 -166°; C15-C17-N18-H39 -173° | 5.07
5: C4-C5-S6-C7 -149°; C5-S6-C7-C8 163°; C14-C15-C17-N18 40°; C15-C17-N18-H39 -6°; hydrogen bond N18-H···N13 2.24 Å | 5.15